Bonds broken and formed (computed, gas phase, 298.15 K, bond dissociation enthalpies in kcal/mol, from a machine-learned potential, ±0.5 kcal/mol)

N#CCCCC(N)=O + methane (C) -> CCC#N + CCC(N)=O
Broken: C-C in N#CCCCC(N)=O 85.1, C-H in methane (C) 104.7
Formed: C-C in CCC#N 83.7, C-H in CCC(N)=O 101.6
ΔH = 189.8 - 185.3 = 4.5 kcal/mol